**Calculated bond lengths and angles (isolated molecules, atoms numbered as in the SMILES, hydrogens last)**

COC[C@H](O)[C@@H](O)CC1CC1

bond,length (Å)
C1-O2,1.410
O2-C3,1.415
C3-C4,1.512
C4-O5,1.423
C4-C6,1.522
C6-O7,1.419
C6-C8,1.525
C8-C9,1.505
C9-C10,1.504
C10-C11,1.504
C11-C9,1.501
C1-H12,1.086
C1-H13,1.093
C1-H14,1.093
C3-H15,1.096
C3-H16,1.094
C4-H17,1.093
O5-H18,0.962
C6-H19,1.093
O7-H20,0.963
C8-H21,1.093
C8-H22,1.091
C9-H23,1.084
C10-H24,1.081
C10-H25,1.079
C11-H26,1.080
C11-H27,1.079

angle,value (degrees)
C1-O2-C3,112.1
O2-C3-C4,106.7
C3-C4-O5,109.9
C3-C4-C6,112.0
O5-C4-C6,106.7
C4-C6-O7,109.9
C4-C6-C8,112.6
O7-C6-C8,110.7
C6-C8-C9,113.7
C8-C9-C10,119.9
C8-C9-C11,119.4
C10-C9-C11,60.1
C9-C10-C11,59.9
C10-C11-C9,60.0

CS[C@](CCO)([C@H](O)C(=O)O)[C@]1(Cl)CC[C@H](Cl)C1

bond,length (Å)
C1-S2,1.804
S2-C3,1.856
C3-C4,1.534
C4-C5,1.520
C5-O6,1.423
C3-C7,1.558
C7-O8,1.404
C7-C9,1.521
C9=O10,1.204
C9-O11,1.337
C3-C12,1.555
C12-Cl13,1.836
C12-C14,1.534
C14-C15,1.539
C15-C16,1.538
C16-Cl17,1.791
C16-C18,1.523
C18-C12,1.527
C1-H19,1.087
C1-H20,1.087
C1-H21,1.089
C4-H22,1.089
C4-H23,1.087
C5-H24,1.094
C5-H25,1.092
O6-H26,0.958
C7-H27,1.092
O8-H28,0.966
O11-H29,0.966
C14-H30,1.088
C14-H31,1.086
C15-H32,1.087
C15-H33,1.088
C16-H34,1.084
C18-H35,1.090
C18-H36,1.087

angle,value (degrees)
C1-S2-C3,104.7
S2-C3-C4,110.6
S2-C3-C7,101.5
S2-C3-C12,108.5
C4-C3-C7,111.0
C4-C3-C12,111.1
C7-C3-C12,113.7
C3-C4-C5,115.6
C4-C5-O6,106.1
C3-C7-O8,111.6
C3-C7-C9,116.1
O8-C7-C9,108.0
C7-C9-O10,122.5
C7-C9-O11,113.4

C=Cc1cc(Cc2ccccc2)oc1Br

bond,length (Å)
C1=C2,1.337
C2-C3,1.451
C3:C4,1.443
C4:C5,1.352
C5-C6,1.489
C6-C7,1.505
C7:C8,1.394
C8:C9,1.390
C9:C10,1.391
C10:C11,1.391
C11:C12,1.391
C5:O13,1.373
O13:C14,1.354
C14-Br15,1.852
C14:C3,1.360
C12:C7,1.393
C1-H16,1.081
C1-H17,1.079
C2-H18,1.083
C4-H19,1.076
C6-H20,1.092
C6-H21,1.092
C8-H22,1.082
C9-H23,1.081
C10-H24,1.081
C11-H25,1.081
C12-H26,1.083

angle,value (degrees)
C1-C2-C3,124.4
C2-C3-C4,128.9
C2-C3-C14,126.7
C4-C3-C14,104.4
C3-C4-C5,107.1
C4-C5-C6,133.7
C4-C5-O13,110.3
C6-C5-O13,116.0
C5-C6-C7,111.0
C6-C7-C8,120.4
C6-C7-C12,120.6
C8-C7-C12,119.0
C7-C8-C9,120.6
C8-C9-C10,120.1

CS(=O)(=O)/C=C/C=C/C=C/CF

bond,length (Å)
C1-S2,1.767
S2=O3,1.433
S2=O4,1.434
S2-C5,1.749
C5=C6,1.340
C6-C7,1.444
C7=C8,1.348
C8-C9,1.446
C9=C10,1.339
C10-C11,1.489
C11-F12,1.381
C1-H13,1.088
C1-H14,1.086
C1-H15,1.086
C5-H16,1.082
C6-H17,1.085
C7-H18,1.084
C8-H19,1.085
C9-H20,1.083
C10-H21,1.085
C11-H22,1.092
C11-H23,1.091

angle,value (degrees)
C1-S2-O3,107.5
C1-S2-O4,107.7
C1-S2-C5,103.6
O3-S2-O4,120.5
O3-S2-C5,107.7
O4-S2-C5,108.5
S2-C5-C6,120.3
C5-C6-C7,123.9
C6-C7-C8,122.4
C7-C8-C9,123.6
C8-C9-C10,122.8
C9-C10-C11,124.4
C10-C11-F12,111.3

CS(=O)(=O)/C=C/C=C\C=C/CF

bond,length (Å)
C1-S2,1.766
S2=O3,1.434
S2=O4,1.433
S2-C5,1.751
C5=C6,1.339
C6-C7,1.447
C7=C8,1.351
C8-C9,1.449
C9=C10,1.343
C10-C11,1.489
C11-F12,1.390
C1-H13,1.087
C1-H14,1.086
C1-H15,1.088
C5-H16,1.082
C6-H17,1.082
C7-H18,1.083
C8-H19,1.082
C9-H20,1.082
C10-H21,1.083
C11-H22,1.091
C11-H23,1.087

angle,value (degrees)
C1-S2-O3,107.8
C1-S2-O4,107.7
C1-S2-C5,103.3
O3-S2-O4,120.5
O3-S2-C5,108.4
O4-S2-C5,107.7
S2-C5-C6,120.2
C5-C6-C7,122.9
C6-C7-C8,125.2
C7-C8-C9,125.6
C8-C9-C10,125.5
C9-C10-C11,126.7
C10-C11-F12,109.0

CS(=O)(=O)/C=C/C=C\C=C\CF

bond,length (Å)
C1-S2,1.766
S2=O3,1.434
S2=O4,1.433
S2-C5,1.751
C5=C6,1.340
C6-C7,1.447
C7=C8,1.350
C8-C9,1.449
C9=C10,1.340
C10-C11,1.487
C11-F12,1.391
C1-H13,1.086
C1-H14,1.086
C1-H15,1.088
C5-H16,1.082
C6-H17,1.083
C7-H18,1.083
C8-H19,1.084
C9-H20,1.083
C10-H21,1.084
C11-H22,1.089
C11-H23,1.090

angle,value (degrees)
C1-S2-O3,107.8
C1-S2-O4,107.6
C1-S2-C5,103.5
O3-S2-O4,120.5
O3-S2-C5,108.4
O4-S2-C5,107.7
S2-C5-C6,120.1
C5-C6-C7,123.1
C6-C7-C8,124.9
C7-C8-C9,126.2
C8-C9-C10,122.6
C9-C10-C11,122.9
C10-C11-F12,109.8